Enthalpies of homolysis (computed, isolated molecules, 298.15 K, machine-learned potential, ±2 kJ/mol)

NC(=O)CC=NCC(=O)O

bond  radicals formed              enthalpy of homolysis (kJ/mol)
C-N   [NH2] + O=[C]CC=NCC(=O)O     428.5
C-C   N[C]=O + [CH2]C=NCC(=O)O     325.2
C-C   [CH2]C(N)=O + [CH]=NCC(=O)O  379.6
C-N   [N]=CCC(N)=O + [CH2]C(=O)O   304.7
C-C   [CH2]N=CCC(N)=O + O=[C]O     337.1
C-O   NC(=O)CC=NC[C]=O + [OH]      461.2
N-H   [NH]C(=O)CC=NCC(=O)O + [H]   483.1
C-H   NC(=O)[CH]C=NCC(=O)O + [H]   369.5
C-H   NC(=O)C[C]=NCC(=O)O + [H]    409.2
C-H   NC(=O)CC=N[CH]C(=O)O + [H]   359.1
O-H   NC(=O)CC=NCC([O])=O + [H]    467.5

O=[N+]([O-])CC=Cc1cccc(F)c1

bond  radicals formed                        enthalpy of homolysis (kJ/mol)
C-C   [CH2][N+](=O)[O-] + [CH]=Cc1cccc(F)c1  421.7
C-C   [CH]=CC[N+](=O)[O-] + Fc1c[c]ccc1      491.2
C-F   O=[N+]([O-])CC=Cc1c[c]ccc1 + [F]       529.1
C-H   O=[N+]([O-])[CH]C=Cc1cccc(F)c1 + [H]   332.0
C-H   O=[N+]([O-])C[C]=Cc1cccc(F)c1 + [H]    465.1
C-H   O=[N+]([O-])CC=[C]c1cccc(F)c1 + [H]    438.2
C-H   O=[N+]([O-])CC=Cc1[c]ccc(F)c1 + [H]    474.5
C-H   O=[N+]([O-])CC=Cc1c[c]cc(F)c1 + [H]    474.1
C-H   O=[N+]([O-])CC=Cc1cc[c]c(F)c1 + [H]    483.9
C-H   O=[N+]([O-])CC=Cc1[c]c(F)ccc1 + [H]    481.3
C-N   O=[N+][O-] + [CH2]C=Cc1cccc(F)c1       172.7

COC(Cl)NC(=O)c1ccccc1

bond  radicals formed                  enthalpy of homolysis (kJ/mol)
C-O   [CH3] + [O]C(Cl)NC(=O)c1ccccc1   368.7
C-O   C[O] + O=C(N[CH]Cl)c1ccccc1      359.2
C-Cl  CO[CH]NC(=O)c1ccccc1 + [Cl]      339.1
C-N   CO[CH]Cl + [NH]C(=O)c1ccccc1     394.5
C-N   COC([NH])Cl + O=[C]c1ccccc1      398.9
C-C   COC(Cl)N[C]=O + [c]1ccccc1       429.3
C-H   [CH2]OC(Cl)NC(=O)c1ccccc1 + [H]  414.9
C-H   CO[C](Cl)NC(=O)c1ccccc1 + [H]    407.8
N-H   COC(Cl)[N]C(=O)c1ccccc1 + [H]    448.0
C-H   COC(Cl)NC(=O)c1[c]cccc1 + [H]    464.4
C-H   COC(Cl)NC(=O)c1c[c]ccc1 + [H]    472.9
C-H   COC(Cl)NC(=O)c1cc[c]cc1 + [H]    472.6

C#CC(F)(F)C1c2c(cccc2[Si](C)(C)C)NC1(S)C=NO

bond  radicals formed                                        enthalpy of homolysis (kJ/mol)
C-C   [C]#C + C[Si](C)(C)c1cccc2c1C([C](F)F)C(S)(C=NO)N2     509.1
C-F   C#C[C](F)C1c2c(cccc2[Si](C)(C)C)NC1(S)C=NO + [F]       443.2
C-C   C#C[C](F)F + C[Si](C)(C)c1cccc2c1[CH]C(S)(C=NO)N2      288.5
C-Si  C#CC(F)(F)C1c2[c]cccc2NC1(S)C=NO + C[Si](C)C           432.3
C-Si  C#CC(F)(F)C1c2c(cccc2[Si](C)C)NC1(S)C=NO + [CH3]       384.6
C-S   C#CC(F)(F)C1[C](C=NO)Nc2cccc([Si](C)(C)C)c21 + [SH]    197.2
C-C   C#CC(F)(F)C1[C](S)Nc2cccc([Si](C)(C)C)c21 + [CH]=NO    344.2
N-O   C#CC(F)(F)C1c2c(cccc2[Si](C)(C)C)NC1(S)C=[N] + [OH]    259.5
C-H   [C]#CC(F)(F)C1c2c(cccc2[Si](C)(C)C)NC1(S)C=NO + [H]    567.1
C-H   C#CC(F)(F)[C]1c2c(cccc2[Si](C)(C)C)NC1(S)C=NO + [H]    376.3
C-H   C#CC(F)(F)C1c2c([c]ccc2[Si](C)(C)C)NC1(S)C=NO + [H]    476.6
C-H   C#CC(F)(F)C1c2c(c[c]cc2[Si](C)(C)C)NC1(S)C=NO + [H]    474.3
C-H   C#CC(F)(F)C1c2c([Si](C)(C)C)[c]ccc2NC1(S)C=NO + [H]    466.8
C-H   C#CC(F)(F)C1c2c(cccc2[Si]([CH2])(C)C)NC1(S)C=NO + [H]  428.9
N-H   C#CC(F)(F)C1c2c(cccc2[Si](C)(C)C)[N]C1(S)C=NO + [H]    361.4
S-H   C#CC(F)(F)C1c2c(cccc2[Si](C)(C)C)NC1([S])C=NO + [H]    361.2
C-H   C#CC(F)(F)C1c2c(cccc2[Si](C)(C)C)NC1(S)[C]=NO + [H]    447.7
O-H   C#CC(F)(F)C1c2c(cccc2[Si](C)(C)C)NC1(S)C=N[O] + [H]    356.3

NCc1ccon1

bond  radicals formed       enthalpy of homolysis (kJ/mol)
C-N   [NH2] + [CH2]c1ccon1  320.2
C-C   [CH2]N + [c]1ccon1    425.0
N-H   [NH]Cc1ccon1 + [H]    420.8
C-H   N[CH]c1ccon1 + [H]    349.9
C-H   NCc1[c]con1 + [H]     508.2
C-H   NCc1c[c]on1 + [H]     495.0

C#Cc1cncc(C(C)C)c1

bond  radicals formed               enthalpy of homolysis (kJ/mol)
C-C   [C]#C + CC(C)c1c[c]cnc1       584.5
C-C   C#Cc1c[c]cnc1 + C[CH]C        426.3
C-C   C#Cc1cncc([CH]C)c1 + [CH3]    321.6
C-H   [C]#Cc1cncc(C(C)C)c1 + [H]    549.0
C-H   C#Cc1[c]ncc(C(C)C)c1 + [H]    453.1
C-H   C#Cc1cn[c]c(C(C)C)c1 + [H]    446.7
C-H   C#Cc1cncc([C](C)C)c1 + [H]    364.7
C-H   C#Cc1cncc(C([CH2])C)c1 + [H]  425.6
C-H   C#Cc1[c]c(C(C)C)cnc1 + [H]    471.3

CNS(=O)(=O)c1nc(S(C)(=O)=O)n(CC=O)n1

bond  radicals formed                                 enthalpy of homolysis (kJ/mol)
C-N   [CH3] + CS(=O)(=O)c1nc(S([NH])(=O)=O)nn1CC=O    382.4
N-S   C[NH] + CS(=O)(=O)c1nc([S](=O)=O)nn1CC=O        326.8
C-S   CN[S](=O)=O + CS(=O)(=O)c1n[c]nn1CC=O           355.2
C-S   CNS(=O)(=O)c1n[c]n(CC=O)n1 + C[S](=O)=O         356.2
C-S   CNS(=O)(=O)c1nc([S](=O)=O)n(CC=O)n1 + [CH3]     319.2
C-N   CNS(=O)(=O)C1=N[N]C(S(C)(=O)=O)=N1 + [CH2]C=O   389.0
C-C   [CH2]n1nc(S(=O)(=O)NC)nc1S(C)(=O)=O + [CH]=O    327.4
C-H   [CH2]NS(=O)(=O)c1nc(S(C)(=O)=O)n(CC=O)n1 + [H]  402.4
N-H   C[N]S(=O)(=O)c1nc(S(C)(=O)=O)n(CC=O)n1 + [H]    431.7
C-H   [CH2]S(=O)(=O)c1nc(S(=O)(=O)NC)nn1CC=O + [H]    438.8
C-H   CNS(=O)(=O)c1nc(S(C)(=O)=O)n([CH]C=O)n1 + [H]   392.0
C-H   CNS(=O)(=O)c1nc(S(C)(=O)=O)n(C[C]=O)n1 + [H]    381.0

CP(C)PCc1ccc(C#N)cc1

bond  radicals formed                 enthalpy of homolysis (kJ/mol)
C-P   [CH3] + C[P]PCc1ccc(C#N)cc1     303.9
P-P   C[P]C + N#Cc1ccc(C[PH])cc1      257.5
C-P   CP(C)[PH] + [CH2]c1ccc(C#N)cc1  242.3
C-C   [CH2]PP(C)C + N#Cc1cc[c]cc1     419.4
C-C   CP(C)PCc1cc[c]cc1 + [C]#N       562.2
C-H   [CH2]P(C)PCc1ccc(C#N)cc1 + [H]  404.5
P-H   CP(C)[P]Cc1ccc(C#N)cc1 + [H]    332.5
C-H   CP(C)P[CH]c1ccc(C#N)cc1 + [H]   358.5
C-H   CP(C)PCc1[c]cc(C#N)cc1 + [H]    474.0
C-H   CP(C)PCc1c[c]c(C#N)cc1 + [H]    478.3